**Geometry, computed (isolated molecules, Å, at the energy minimum)**

COC(=O)[C@H]1CNC[C@H](N)[C@H]([Si](C)(C)C)C1, C11H24N2O2Si

Rotational constants (GHz): 0.570, 0.387, 0.280

40
COC(=O)[C@H]1CNC[C@H](N)[C@H]([Si](C)(C)C)C1
H 1.4256 2.3132 -1.3471
H 2.4635 -1.1862 -1.4063
C 0.4878 0.0696 0.1523
H -1.2477 -0.8050 3.6334
N 1.1304 0.7131 -2.7096
H 2.8872 1.5032 -1.9313
O -3.4144 -0.5249 -2.0156
H 1.6101 1.3576 2.9185
H -4.4210 1.6171 -1.0182
H -1.9444 -0.8738 2.0174
C -0.2537 -0.9107 -0.7719
H 1.9140 -2.6379 1.4712
C -2.4253 0.0176 -1.5909
C 1.7801 0.2796 2.9485
C 1.8865 0.4565 -0.3590
H -0.1048 0.9883 0.2393
C -1.1790 -0.3891 2.6268
C -1.0066 -0.3189 -1.9812
H -0.9807 -1.4928 -0.1969
H 0.4583 -1.6460 -1.1448
Si 0.5323 -0.6445 1.9047
C 1.8574 1.3352 -1.6087
H 2.7982 0.0861 2.6084
H -0.7257 1.0456 -3.6073
C -0.3145 0.8945 -2.6085
H 3.6806 -0.4756 -0.6163
O -2.4705 0.9948 -0.6635
H -1.4264 0.6725 2.6847
H -1.0969 -1.0999 -2.7351
C -3.7854 1.3078 -0.1928
H 1.7124 -0.0364 3.9908
H -4.2282 0.4404 0.2904
H 0.9431 -2.8502 2.9393
H -0.5504 1.7889 -2.0217
H -3.6558 2.1158 0.5184
H 0.2014 -3.0475 1.3543
C 0.9346 -2.4677 1.9168
H 2.3652 1.0552 0.4210
H 1.4545 1.0994 -3.5827
N 2.7085 -0.7449 -0.5269

COC(=O)[C@H]1CNC[C@@H](N)[C@@H]([Si](C)(C)C)C1, C11H24N2O2Si

Rotational constants (GHz): 0.613, 0.326, 0.242

40
COC(=O)[C@H]1CNC[C@@H](N)[C@@H]([Si](C)(C)C)C1
H 2.0832 2.5029 -1.3287
H 1.9064 1.0917 -3.2008
H 0.1647 0.6013 1.3029
C 0.1532 0.1357 -2.7616
C 0.4243 0.5059 0.2456
H 1.2274 -2.3770 -2.5898
N 1.3474 0.8848 -2.3879
H 0.3036 -0.2867 -3.7573
H -1.6566 -4.2995 0.6340
H -1.9800 -2.2529 2.9142
C -0.2612 4.0568 2.5188
H 0.5871 3.7419 3.1210
H -1.1711 4.0574 3.1076
H -2.8259 -1.2211 1.7625
H -1.4650 -0.5858 2.6837
C 1.1164 2.1163 -1.6472
H 1.4747 0.2120 0.2051
H -0.8047 1.9996 -0.6558
H 1.6240 -2.9389 0.8606
C 0.5513 2.9622 0.6223
C 0.2525 1.8946 -0.4061
H 0.6372 2.8905 -2.2622
H -0.0620 5.0465 2.1167
H -0.7928 -3.8725 -0.8459
H 1.9116 -1.3075 -1.5875
H 0.7595 -3.3127 2.3609
O 1.5834 3.5743 0.7349
C -0.0758 -1.0262 -1.7840
H -2.4050 -3.2127 -0.5318
N 1.0965 -1.9020 -1.7043
C -1.8430 -1.4697 2.1665
H -0.9000 -1.6284 -2.1763
Si -0.6752 -2.0384 0.8124
C 0.9377 -2.5431 1.6071
C -1.4553 -3.4899 -0.0699
H -1.4823 -0.1347 -0.4530
O -0.4912 3.1252 1.4566
H -0.7381 0.7750 -2.8134
C -0.4775 -0.5738 -0.3759
H 1.4206 -1.7012 2.1060

COC(=O)[C@H]1CNC[C@H]1[C@H](C=O)N[C@H]1CN1C#Cc1ccccc1, C18H21N3O3

Rotational constants (GHz): 0.411, 0.134, 0.113

45
COC(=O)[C@H]1CNC[C@H]1[C@H](C=O)N[C@H]1CN1C#Cc1ccccc1
H -4.3283 4.3187 3.6417
C -2.3235 3.8240 4.2291
C -0.4444 0.7661 -2.4034
H -1.0463 -0.3401 2.4449
H 1.8815 0.1358 -1.0658
H -1.8103 2.4004 -2.9533
C -2.1344 2.5576 1.7411
H 2.8088 -1.1379 -3.2452
C 0.5586 -1.3256 -1.8704
C -1.9202 1.3246 -0.5825
H 4.0161 -3.1432 -2.3383
H -0.1986 -1.3082 -1.0707
N 0.1909 -0.3821 -2.9128
C -3.4085 3.8271 3.3580
N -1.7624 0.5911 -1.7104
O 0.1328 -2.9645 -3.5554
O 0.5304 -1.0392 1.3962
H 3.9538 -0.7136 -1.9491
H -1.4363 -1.7062 1.3683
H -2.3975 4.3126 5.1901
C 1.0953 -2.1121 0.8220
H -0.1272 2.0722 2.3255
C -0.7112 -1.2999 2.0691
H -2.1344 0.8146 -3.8194
C -1.1428 3.1893 3.8567
C -1.6678 1.3297 -2.9919
C -1.0449 2.5621 2.6217
C 0.4905 -2.7382 -2.4224
H 0.6977 -3.5452 -1.7104
H -4.1609 3.1953 1.4463
H 2.8768 -1.0143 0.6533
H -0.3548 -0.8606 -3.6195
H 4.1946 -2.7558 -0.0120
C 3.0616 -1.3041 -2.1992
H 0.2072 1.4619 -1.8887
H 2.7865 -3.8240 -0.1546
H -0.5567 -2.0065 2.8797
C 1.9170 -0.9336 -1.2669
C 3.1969 -2.8601 -0.4502
C 2.3071 -1.6987 0.0265
N 3.2034 -2.7255 -1.9099
C -2.0297 1.9010 0.4761
C -3.3188 3.1981 2.1234
O 0.6478 -3.2278 0.9054
H -0.2953 3.1850 4.5275